## Enthalpies of homolysis (calculated, gas phase, 298.15 K, some bonds left out, ±0.5 kcal/mol)

### ON=Cn1nnnc1O

bond: radicals formed, enthalpy of homolysis (kcal/mol)
N-O: [OH] (hydroxyl radical) + [N]=Cn1nnnc1O, 65.8
O-H: [O]N=Cn1nnnc1O + [H] (hydrogen atom), 89.5
O-H: [O]c1nnnn1C=NO + [H] (hydrogen atom), 92.7
C-N: [CH]=NO + OC1=NN=N[N]1, 94.8
C-O: ON=Cn1[c]nnn1 + [OH] (hydroxyl radical), 121.5

### C=CC=CC(=O)CN

C-H: C=CC=CC(=O)[CH]N + [H] (hydrogen atom), 74.5
C-C: C=CC=C[C]=O + [CH2]N, 76.9
C-N: [CH2]C(=O)C=CC=C + [NH2] (amino radical), 80.3
C-C: [CH]=CC=C + NC[C]=O, 97.2
C-H: C=[C]C=CC(=O)CN + [H] (hydrogen atom), 97.5
N-H: C=CC=CC(=O)C[NH] + [H] (hydrogen atom), 100.2
C-H: C=C[C]=CC(=O)CN + [H] (hydrogen atom), 101.4
C-H: C=CC=[C]C(=O)CN + [H] (hydrogen atom), 111.0
C-H: [CH]=CC=CC(=O)CN + [H] (hydrogen atom), 112.1
C-C: [CH]=C (vinyl radical) + [CH]=CC(=O)CN, 116.3